Isomers (computed, gas phase, 298.15 K, ±0.01 eV)

C3H5BF3NO3:

isomer: enthalpy above the lowest of these (eV)
- OB(O)[N@@]1C[C@H]1OC(F)(F)F: 0.000
- OB(O)[N@@]1C[C@@H]1OC(F)(F)F: 0.000

C15H18O:

- C=C[C@@H](OC/C=C/c1ccccc1)C(=C)C: 0.000
- C=C[C@@H](OC/C=C\c1ccccc1)C(=C)C: 0.084